Computed conformers (isolated molecules, atoms numbered as in the SMILES, hydrogens last, machine-learned potential, ±0.1 kcal/mol):

C[C@](Br)(O[C@H]1CCS1)[C@]1(CCOC(F)F)CSC[C@H]1C(F)F

conformer	shape	energy above the lowest (kcal/mol)
1	C1-C2-O4-C5 47°; C2-O4-C5-C6 168°; C1-C2-C9-C10 78°; C2-C9-C10-C11 -63°; C9-C10-C11-O12 92°	0.00
2	C1-C2-O4-C5 46°; C2-O4-C5-C6 170°; C1-C2-C9-C10 61°; C2-C9-C10-C11 46°; C9-C10-C11-O12 173°	1.83
3	C1-C2-O4-C5 44°; C2-O4-C5-C6 168°; C1-C2-C9-C10 -168°; C2-C9-C10-C11 -51°; C9-C10-C11-O12 -57°	1.92
4	C1-C2-O4-C5 43°; C2-O4-C5-C6 171°; C1-C2-C9-C10 80°; C2-C9-C10-C11 -60°; C9-C10-C11-O12 -163°	2.21
5	C1-C2-O4-C5 46°; C2-O4-C5-C6 167°; C1-C2-C9-C10 65°; C2-C9-C10-C11 -99°; C9-C10-C11-O12 178°	3.57

C[C@](Br)(O[C@H]1CCS1)[C@@]1(CCOC(F)F)CSC[C@@H]1C(F)F

conformer	shape	energy above the lowest (kcal/mol)
1	C1-C2-O4-C5 45°; C2-O4-C5-C6 168°; C1-C2-C9-C10 -77°; C2-C9-C10-C11 55°; C9-C10-C11-O12 166°	0.00
2	C1-C2-O4-C5 46°; C2-O4-C5-C6 168°; C1-C2-C9-C10 -166°; C2-C9-C10-C11 -51°; C9-C10-C11-O12 -169°	0.85
3	C1-C2-O4-C5 43°; C2-O4-C5-C6 169°; C1-C2-C9-C10 -63°; C2-C9-C10-C11 170°; C9-C10-C11-O12 -162°	1.56
4	C1-C2-O4-C5 44°; C2-O4-C5-C6 169°; C1-C2-C9-C10 -59°; C2-C9-C10-C11 169°; C9-C10-C11-O12 -81°	1.75
5	C1-C2-O4-C5 49°; C2-O4-C5-C6 173°; C1-C2-C9-C10 46°; C2-C9-C10-C11 74°; C9-C10-C11-O12 -76°	2.18

N#CCc1cccc(-c2cccs2)c1

conformer	shape	energy above the lowest (kcal/mol)
1	C2-C3-C4-C5 -75°; C7-C8-C9-C10 26°	0.00
2	C2-C3-C4-C5 -88°; C7-C8-C9-C10 -28°	0.08

c1csc(-c2ccc(C3CCC3)s2)c1

conformer	shape	energy above the lowest (kcal/mol)
1	S3-C4-C5-C6 18°; C7-C8-C9-C10 -116°	0.00
2	S3-C4-C5-C6 150°; C7-C8-C9-C10 132°	0.06
3	S3-C4-C5-C6 0°; C7-C8-C9-C10 -53°	0.32
4	S3-C4-C5-C6 -148°; C7-C8-C9-C10 114°	0.52
5	S3-C4-C5-C6 25°; C7-C8-C9-C10 6°	1.04

N#C[C@](N)(O)Cc1ccc(Cl)cc1

conformer	shape	energy above the lowest (kcal/mol)
1	C2-C3-N4-H14 -60°; C2-C3-O5-H16 -67°; C2-C3-C6-C7 66°; C3-C6-C7-C8 -87°	0.00
2	C2-C3-N4-H14 -49°; C2-C3-O5-H16 164°; C2-C3-C6-C7 -66°; C3-C6-C7-C8 -95°	0.38
3	C2-C3-N4-H14 -56°; C2-C3-O5-H16 62°; C2-C3-C6-C7 -174°; C3-C6-C7-C8 97°	0.74
4	C2-C3-N4-H14 177°; C2-C3-O5-H16 -173°; C2-C3-C6-C7 178°; C3-C6-C7-C8 -88°	1.34
5	C2-C3-N4-H14 -61°; C2-C3-O5-H16 -61°; C2-C3-C6-C7 63°; C3-C6-C7-C8 -89°	1.70

CN(CNO)c1cc(N)nnn1

conformer	shape	energy above the lowest (kcal/mol)
1	C1-N2-C3-N4 -85°; N2-C3-N4-O5 -180°; C3-N4-O5-H19 -127°; C1-N2-C6-C7 -14°; C7-C8-N9-H21 23°	0.00
2	C1-N2-C3-N4 -84°; N2-C3-N4-O5 80°; C3-N4-O5-H19 -130°; C1-N2-C6-C7 -4°; C7-C8-N9-H21 -166°	0.28
3	C1-N2-C3-N4 -83°; N2-C3-N4-O5 81°; C3-N4-O5-H19 -131°; C1-N2-C6-C7 -5°; C7-C8-N9-H21 166°	0.28
4	C1-N2-C3-N4 -89°; N2-C3-N4-O5 -61°; C3-N4-O5-H19 -131°; C1-N2-C6-C7 177°; C7-C8-N9-H21 25°	1.17
5	C1-N2-C3-N4 -68°; N2-C3-N4-O5 -66°; C3-N4-O5-H19 -32°; C1-N2-C6-C7 -14°; C7-C8-N9-H21 167°; hydrogen bond O5-H···N12 2.27 Å	1.38